Vibrations of CC(=O)O[C@@H]1C(=O)OC[C@H]1c1ccncc1, C11H11NO4, calculated (isolated molecules, harmonic)

Vibrational wavenumbers, cm⁻¹: 29, 47, 49, 67, 88, 107, 123, 188, 215, 257, 270, 309, 358, 383, 428, 497, 568, 579, 594, 610, 652, 672, 684, 717, 757, 827, 872, 894, 905, 932, 974, 986, 1008, 1010, 1019, 1063, 1073, 1082, 1095, 1111, 1123, 1168, 1197, 1224, 1233, 1249, 1268, 1271, 1286, 1315, 1363, 1369, 1383, 1412, 1426, 1451, 1480, 1487, 1530, 1536, 1608, 1649, 1810, 1872, 3044, 3062, 3068, 3075, 3144, 3148, 3171, 3176, 3186, 3188, 3197
Zero-point energy: 551.9 kJ/mol
Entropy at 298.15 K (vibrations below 60 cm^-1 counted as 60): 504.0 J/(mol K)
Rotational constants (GHz): 0.763, 0.402, 0.289